Electron affinities of radicals (calculated, isolated molecules, 298.15 K, ±0.5 kcal/mol)

| radical | anion | electron affinity (kcal/mol) |
| --- | --- | --- |
| C=C[CH]C(=O)C=CCC1CC1 | C=C[CH-]C(=O)C=CCC1CC1 | 44.1 |
| C=C[CH]C(=O)C=CCC=O | C=C[CH-]C(=O)C=CCC=O | 50.6 |
| C=CCC(=O)C=C[CH]C=O | C=CCC(=O)C=C[CH-]C=O | 62.0 |
| C=C[CH]C(=O)C=CCCC | C=C[CH-]C(=O)C=CCCC | 45.1 |
| C=C[CH]C(=O)C=CCCl | C=C[CH-]C(=O)C=CCCl | 51.2 |
| C=C[CH]C(=O)C=CCF | C=C[CH-]C(=O)C=CCF | 50.2 |
| C=C[CH]C(=O)C=CCN(C)C | C=C[CH-]C(=O)C=CCN(C)C | 46.7 |
| C=C[CH]C(=O)C=CCNC(C)=O | C=C[CH-]C(=O)C=CCNC(C)=O | 58.9 |
| C=CCC(=O)C=CC[N]C(C)=O | C=CCC(=O)C=CC[N-]C(C)=O | 73.8 |
| [CH2]C(=O)NCC=CC(=O)CC=C | C=CCC(=O)C=CCNC([CH2-])=O | 44.9 |
| C=C[CH]C(=O)C=CCOC | C=C[CH-]C(=O)C=CCOC | 47.2 |